Conformers (computed, isolated molecules, atoms numbered as in the SMILES, hydrogens last, ±0.4 kJ/mol):

C=C[C@@]1(/C=N/O)CCC[C@H](P(C)C)[C@H](C(=O)O)[C@H]1C(C)(C)C

conformer  shape                                                                                              energy above the lowest (kJ/mol)
1          C1-C2-C3-C4 -64°; C2-C3-C4-N5 0°; C4-N5-O6-H27 -180°; C9-C10-P11-C12 76°; C10-C14-C15-O16 -86°     0.0
2          C1-C2-C3-C4 -21°; C2-C3-C4-N5 1°; C4-N5-O6-H27 179°; C9-C10-P11-C12 -25°; C10-C14-C15-O16 -125°    1.2
3          C1-C2-C3-C4 -138°; C2-C3-C4-N5 14°; C4-N5-O6-H27 -180°; C9-C10-P11-C12 177°; C10-C14-C15-O16 -91°  5.7
4          C1-C2-C3-C4 -12°; C2-C3-C4-N5 15°; C4-N5-O6-H27 179°; C9-C10-P11-C12 151°; C10-C14-C15-O16 -115°   15.3
5          C1-C2-C3-C4 -2°; C2-C3-C4-N5 -159°; C4-N5-O6-H27 -179°; C9-C10-P11-C12 -162°; C10-C14-C15-O16 93°  17.0

C=C[C@@]1(/C=N\O)CCC[C@@H](P(C)C)[C@H](C(=O)O)[C@@H]1C(C)(C)C

conformer  shape                                                                                              energy above the lowest (kJ/mol)
1          C1-C2-C3-C4 5°; C2-C3-C4-N5 70°; C4-N5-O6-H27 -179°; C9-C10-P11-C12 -61°; C10-C14-C15-O16 -61°     0.0
2          C1-C2-C3-C4 145°; C2-C3-C4-N5 -10°; C4-N5-O6-H27 -178°; C9-C10-P11-C12 -70°; C10-C14-C15-O16 111°  3.7
3          C1-C2-C3-C4 -34°; C2-C3-C4-N5 -31°; C4-N5-O6-H27 -179°; C9-C10-P11-C12 -72°; C10-C14-C15-O16 126°  9.0
4          C1-C2-C3-C4 -17°; C2-C3-C4-N5 71°; C4-N5-O6-H27 180°; C9-C10-P11-C12 42°; C10-C14-C15-O16 108°     10.1

CC(C)(C)CS(=O)(=O)NCCc1ccccc1

conformer  shape                                                                                             energy above the lowest (kJ/mol)
1          C1-C2-C5-S6 -170°; C2-C5-S6-O7 75°; C5-S6-N9-C10 103°; S6-N9-C10-C11 -123°; N9-C10-C11-C12 62°    0.0
2          C1-C2-C5-S6 -49°; C2-C5-S6-O7 -169°; C5-S6-N9-C10 68°; S6-N9-C10-C11 -178°; N9-C10-C11-C12 63°    0.8
3          C1-C2-C5-S6 -52°; C2-C5-S6-O7 76°; C5-S6-N9-C10 97°; S6-N9-C10-C11 80°; N9-C10-C11-C12 56°        1.5
4          C1-C2-C5-S6 -169°; C2-C5-S6-O7 -59°; C5-S6-N9-C10 -107°; S6-N9-C10-C11 -78°; N9-C10-C11-C12 -56°  2.5
5          C1-C2-C5-S6 -51°; C2-C5-S6-O7 -164°; C5-S6-N9-C10 105°; S6-N9-C10-C11 -133°; N9-C10-C11-C12 62°   3.5

Nc1ccc(COC[C@@H]2CO2)cc1

conformer  shape                                                                                        energy above the lowest (kJ/mol)
1          H14-N1-C2-C3 156°; C4-C5-C6-O7 113°; C5-C6-O7-C8 -65°; C6-O7-C8-C9 -70°; O7-C8-C9-C10 157°   0.0
2          H14-N1-C2-C3 157°; C4-C5-C6-O7 -53°; C5-C6-O7-C8 -69°; C6-O7-C8-C9 176°; O7-C8-C9-C10 -97°   4.7
3          H14-N1-C2-C3 -27°; C4-C5-C6-O7 53°; C5-C6-O7-C8 67°; C6-O7-C8-C9 90°; O7-C8-C9-C10 20°       4.8
4          H14-N1-C2-C3 -26°; C4-C5-C6-O7 -120°; C5-C6-O7-C8 67°; C6-O7-C8-C9 -179°; O7-C8-C9-C10 -95°  5.3
5          H14-N1-C2-C3 27°; C4-C5-C6-O7 57°; C5-C6-O7-C8 -177°; C6-O7-C8-C9 -71°; O7-C8-C9-C10 156°    6.4

CC(=O)O[C@@H]1C[C@@H](C(C)(C)C)CO1

conformer  shape                                                   energy above the lowest (kJ/mol)
1          C1-C2-O4-C5 -175°; C2-O4-C5-C6 -163°; C6-C7-C8-C9 178°  0.0
2          C1-C2-O4-C5 -178°; C2-O4-C5-C6 -84°; C6-C7-C8-C9 176°   0.0
3          C1-C2-O4-C5 -174°; C2-O4-C5-C6 -159°; C6-C7-C8-C9 179°  0.1
4          C1-C2-O4-C5 -177°; C2-O4-C5-C6 -83°; C6-C7-C8-C9 -59°   0.6
5          C1-C2-O4-C5 -176°; C2-O4-C5-C6 -118°; C6-C7-C8-C9 176°  2.5

CC(=O)O[C@@H]1C[C@H](C(C)(C)C)CO1

conformer  shape                                                   energy above the lowest (kJ/mol)
1          C1-C2-O4-C5 -179°; C2-O4-C5-C6 -79°; C6-C7-C8-C9 -54°   0.0
2          C1-C2-O4-C5 -174°; C2-O4-C5-C6 -161°; C6-C7-C8-C9 -57°  1.3
3          C1-C2-O4-C5 178°; C2-O4-C5-C6 61°; C6-C7-C8-C9 179°     7.9